## Enthalpies of isomers of C11H13NO3, computed (isolated molecules, 298.15 K, machine-learned potential, ±1 kJ/mol)

isomer	enthalpy above the lowest of these (kJ/mol)
CC(=O)O[C@H](O)/C=C/c1ccc(N)cc1	0
CC(=O)O[C@H](O)/C=C\c1ccc(N)cc1	7